Computed bond strengths (gas phase, 298.15 K, some bonds left out, ±0.4 kcal/mol)

**C=CN(C)CN**

bond: radicals formed | bond dissociation enthalpy (kcal/mol)
C-N: C=C[N]C + [CH2]N | 66.6
C-N: C=C[N]CN + [CH3] (methyl radical) | 70.5
C-N: [CH2]N(C)C=C + [NH2] (amino radical) | 79.9
C-H: [CH2]N(C=C)CN + [H] (hydrogen atom) | 91.6
C-H: C=CN(C)[CH]N + [H] (hydrogen atom) | 92.3
C-N: [CH]=C (vinyl radical) + C[N]CN | 96.3
N-H: C=CN(C)C[NH] + [H] (hydrogen atom) | 101.9
C-H: C=[C]N(C)CN + [H] (hydrogen atom) | 107.3
C-H: [CH]=CN(C)CN + [H] (hydrogen atom) | 112.7

**C=CN(C)CO**

C-N: C=C[N]CO + [CH3] (methyl radical) | 71.0
C-N: C=C[N]C + [CH2]O | 71.1
C-O: [CH2]N(C)C=C + [OH] (hydroxyl radical) | 88.7
C-H: [CH2]N(C=C)CO + [H] (hydrogen atom) | 92.2
C-H: C=CN(C)[CH]O + [H] (hydrogen atom) | 92.8
C-N: [CH]=C (vinyl radical) + C[N]CO | 96.4
O-H: C=CN(C)C[O] + [H] (hydrogen atom) | 105.3
C-H: C=[C]N(C)CO + [H] (hydrogen atom) | 107.3
C-H: [CH]=CN(C)CO + [H] (hydrogen atom) | 111.7

**C=CN(C)COC**

C-N: C=C[N]C + [CH2]OC | 71.7
C-N: C=C[N]COC + [CH3] (methyl radical) | 71.9
C-O: [CH2]N(C)C=C + C[O] (methoxy radical) | 80.9
C-O: C=CN(C)C[O] + [CH3] (methyl radical) | 84.6
C-H: [CH2]N(C=C)COC + [H] (hydrogen atom) | 93.3
C-H: C=CN(C)[CH]OC + [H] (hydrogen atom) | 93.7
C-H: [CH2]OCN(C)C=C + [H] (hydrogen atom) | 96.7
C-N: [CH]=C (vinyl radical) + C[N]COC | 98.1
C-H: C=[C]N(C)COC + [H] (hydrogen atom) | 107.6
C-H: [CH]=CN(C)COC + [H] (hydrogen atom) | 113.1

**C=CN(C)COC(F)(F)F**

C-N: C=C[N]COC(F)(F)F + [CH3] (methyl radical) | 71.7
C-N: C=C[N]C + [CH2]OC(F)(F)F | 74.9
C-O: [CH2]N(C)C=C + [O]C(F)(F)F | 93.2
C-H: [CH2]N(C=C)COC(F)(F)F + [H] (hydrogen atom) | 94.5
C-H: C=CN(C)[CH]OC(F)(F)F + [H] (hydrogen atom) | 95.4
C-N: [CH]=C (vinyl radical) + C[N]COC(F)(F)F | 99.6
C-O: C=CN(C)C[O] + F[C](F)F | 104.9
C-H: C=[C]N(C)COC(F)(F)F + [H] (hydrogen atom) | 109.0
C-H: [CH]=CN(C)COC(F)(F)F + [H] (hydrogen atom) | 112.9
C-F: C=CN(C)CO[C](F)F + [F] (fluorine atom) | 127.4

**C=CN(C)CS(C)(=O)=O**

C-S: [CH2]N(C)C=C + C[S](=O)=O | 62.7
C-S: C=CN(C)C[S](=O)=O + [CH3] (methyl radical) | 66.0
C-N: C=C[N]CS(C)(=O)=O + [CH3] (methyl radical) | 69.8
C-N: C=C[N]C + [CH2]S(C)(=O)=O | 73.2
C-H: C=CN(C)[CH]S(C)(=O)=O + [H] (hydrogen atom) | 90.8
C-H: [CH2]N(C=C)CS(C)(=O)=O + [H] (hydrogen atom) | 93.4
C-N: [CH]=C (vinyl radical) + C[N]CS(C)(=O)=O | 96.5
C-H: [CH2]S(=O)(=O)CN(C)C=C + [H] (hydrogen atom) | 104.5
C-H: C=[C]N(C)CS(C)(=O)=O + [H] (hydrogen atom) | 107.2
C-H: [CH]=CN(C)CS(C)(=O)=O + [H] (hydrogen atom) | 113.4

**C=CN(C)CSC**

C-N: C=C[N]C + [CH2]SC | 64.0
C-S: [CH2]N(C)C=C + C[S] | 65.1
C-N: C=C[N]CSC + [CH3] (methyl radical) | 70.8
C-S: C=CN(C)C[S] + [CH3] (methyl radical) | 74.2
C-H: C=CN(C)[CH]SC + [H] (hydrogen atom) | 89.1
C-H: [CH2]SCN(C)C=C + [H] (hydrogen atom) | 94.4
C-N: [CH]=C (vinyl radical) + C[N]CSC | 96.8
C-H: C=[C]N(C)CSC + [H] (hydrogen atom) | 107.2
C-H: [CH]=CN(C)CSC + [H] (hydrogen atom) | 114.1

**C=CN(C)C[N+](=O)[O-]**

C-N: [CH2]N(C)C=C + O=[N+][O-] | 53.6
C-N: C=C[N]C + [CH2][N+](=O)[O-] | 72.3
C-N: C=C[N]C[N+](=O)[O-] + [CH3] (methyl radical) | 73.8
C-H: C=CN(C)[CH][N+](=O)[O-] + [H] (hydrogen atom) | 88.5
C-H: [CH2]N(C=C)C[N+](=O)[O-] + [H] (hydrogen atom) | 95.3
C-N: [CH]=C (vinyl radical) + C[N]C[N+](=O)[O-] | 100.1
C-H: C=[C]N(C)C[N+](=O)[O-] + [H] (hydrogen atom) | 108.0
C-H: [CH]=CN(C)C[N+](=O)[O-] + [H] (hydrogen atom) | 112.4

**C=CN(C)C[SiH3]**

C-N: C=C[N]C + [CH2][SiH3] | 63.3
C-N: C=C[N]C[SiH3] + [CH3] (methyl radical) | 65.6
C-Si: [CH2]N(C)C=C + [SiH3] | 72.4
C-H: C=CN(C)[CH][SiH3] + [H] (hydrogen atom) | 82.8
C-H: [CH2]N(C=C)C[SiH3] + [H] (hydrogen atom) | 90.0
C-N: [CH]=C (vinyl radical) + C[N]C[SiH3] | 91.5
Si-H: C=CN(C)C[SiH2] + [H] (hydrogen atom) | 91.7
C-H: C=[C]N(C)C[SiH3] + [H] (hydrogen atom) | 106.1
C-H: [CH]=CN(C)C[SiH3] + [H] (hydrogen atom) | 113.5